Bond lengths and angles of O/N=C/c1c(CN[C@@H]2CCC[C@](O)(Br)C2)cnc2snc(Cl)c12 (calculated, gas phase, atoms numbered as in the SMILES, hydrogens last):

bond,length (Å)
O1-N2,1.393
N2=C3,1.277
C3-C4,1.472
C4:C5,1.397
C5-C6,1.519
C6-N7,1.453
N7-C8,1.459
C8-C9,1.531
C9-C10,1.526
C10-C11,1.527
C11-C12,1.519
C12-O13,1.389
C12-Br14,1.999
C12-C15,1.514
C5:C16,1.408
C16:N17,1.326
N17:C18,1.332
C18:S19,1.725
S19:N20,1.659
N20:C21,1.297
C21-Cl22,1.721
C21:C23,1.442
C23:C4,1.414
C15-C8,1.532
C23:C18,1.407

angle,value (degrees)
O1-N2-C3,110.2
N2-C3-C4,120.7
C3-C4-C5,123.2
C3-C4-C23,119.9
C5-C4-C23,116.8
C4-C5-C6,124.2
C4-C5-C16,118.6
C6-C5-C16,117.1
C5-C6-N7,116.7
C6-N7-C8,116.5
N7-C8-C9,114.8
N7-C8-C15,108.1
C9-C8-C15,109.8
C8-C9-C10,111.7